**Enthalpies of isomers (computed, gas phase, 298.15 K, ±1 kJ/mol)**

C11H22N4OS

isomer	relative enthalpy (kJ/mol)
NN/C=C/[C@@H]1NC[C@H]2CCCN[C@]2(CCO)S1	0.0
NN/C=C/[C@@H]1NC[C@@H]2CCCN[C@]2(CCO)S1	7.3
NN/C=C\[C@@H]1NC[C@@H]2CCCN[C@@]2(CCO)S1	13.0
NN/C=C/[C@@H]1NC[C@@H]2CCCN[C@@]2(CCO)S1	27.4

C11H15P

isomer	relative enthalpy (kJ/mol)
CC#C/C=C/C=C/C=C/P(C)C	0.0
CC#C/C=C/C=C/C=C\P(C)C	3.3
CC#C/C=C/C=C\C=C\P(C)C	6.3
CC#C/C=C/C=C\C=C/P(C)C	10.5

C14H20

isomer	relative enthalpy (kJ/mol)
CC(C)[C@@H]1CCC[C@H]1c1ccccc1	0.0
CC(C)[C@@H]1CCC[C@@H]1c1ccccc1	5.8